## Geometry of CC(=O)N[C@@H]1[C@@H](NO)C[C@@H](O)C[C@@H]1O[C@H]1CCCCN1, C13H25N3O4, calculated (isolated molecules, Å, at the energy minimum)

Rotational constants (GHz): 0.458, 0.265, 0.205

45
CC(=O)N[C@@H]1[C@@H](NO)C[C@@H](O)C[C@@H]1O[C@H]1CCCCN1 C13H25N3O4
H 2.9446 0.5324 -1.0612
H 0.3078 -4.3545 0.7874
C 0.7244 0.5678 0.9670
N -0.2474 0.7587 -2.1460
H 1.2634 -0.5675 -4.8678
H -1.9923 0.9377 0.4846
N -0.5676 -1.2642 -0.0998
C 0.8175 1.3940 2.2403
H -0.6445 2.8508 1.6926
H -1.0780 3.3610 3.9030
O 0.5737 1.5136 -0.0942
H -1.4921 0.5311 3.4658
C -0.4744 2.1411 2.5077
H 2.7278 0.9068 -3.5123
C 1.0790 -0.4498 -3.7997
H -2.9185 -1.1439 0.6038
H -0.6314 -0.7605 -0.9872
H -0.2382 -1.0610 1.9327
C -1.7614 0.3085 1.3503
C -1.6446 1.1738 2.5963
H -0.6687 -3.2237 1.7619
H 1.0565 -2.9337 1.5289
H 1.2966 2.1612 -1.8275
H 1.6431 2.0993 2.1595
C 2.3509 -0.0236 -3.0768
H 1.6492 0.0040 0.8326
H 1.7553 -0.7747 -1.1672
N -2.9034 -0.5947 1.4589
H 0.7372 -1.4092 -3.4051
C 0.1523 -3.3145 1.0522
O -2.5864 -1.5901 2.4580
C 2.0582 0.1821 -1.5924
O -0.0089 -3.0677 -1.3201
C -0.0041 0.5916 -3.5832
O -0.2883 2.8445 3.7308
C -0.4430 -0.4252 1.0721
H -0.9394 0.2842 -4.0482
H -0.9597 1.4662 -2.0041
H -3.3288 -1.5187 3.0608
H 3.1324 -0.7734 -3.1961
H 1.0164 0.7349 3.0888
C 0.9448 1.2011 -1.4249
H -2.5807 1.7173 2.7432
C -0.1365 -2.5518 -0.2184
H 0.3072 1.5387 -4.0475